Computed positions (Å), displacements from the relaxed shape (Å), forces (kJ/mol/Å, ±0.9) and work on the way back, half of force times distance (kJ/mol), distorted molecules. Atoms in the order of the SMILES, hydrogens last

C#C[C@@H]1CC[C@@H](CN)C1=O

{"atoms": ["C", "C", "C", "C", "C", "C", "C", "N", "C", "O", "H", "H", "H", "H", "H", "H", "H", "H", "H", "H", "H"],
 "positions": [[2.911, 2.567, -0.455], [1.898, 2.02, -0.296], [0.687, 1.328, 0.085], [0.532, 0.818, 1.481], [-0.495, -0.298, 1.404], [-0.064, -1.109, 0.049], [-1.209, -1.865, -0.619], [-2.228, -1.004, -1.13], [0.401, 0.09, -0.859], [0.571, -0.002, -1.963], [3.875, 3.0, -0.624], [-0.195, 1.94, -0.251], [1.471, 0.444, 1.824], [0.184, 1.657, 2.181], [-1.475, 0.114, 1.251], [-0.41, -0.979, 2.248], [0.737, -1.683, 0.339], [-1.67, -2.519, 0.101], [-0.642, -2.413, -1.408], [-2.939, -1.503, -1.334], [-1.839, -0.529, -1.94]],
 "displacements": [[-0.029, -0.014, 0.048], [0.004, -0.008, -0.022], [0.028, -0.001, 0.048], [0.006, -0.005, 0.001], [-0.007, 0.021, 0.035], [0.02, -0.064, -0.038], [-0.048, 0.005, -0.019], [-0.009, -0.013, -0.033], [-0.03, 0.022, -0.044], [-0.011, 0.006, 0.044], [0.017, -0.071, 0.09], [-0.001, -0.035, -0.056], [-0.021, 0.001, 0.009], [-0.035, 0.046, 0.017], [0.022, 0.036, 0.004], [0.067, -0.007, 0.009], [-0.046, 0.001, 0.045], [-0.075, 0.038, -0.026], [0.056, 0.058, -0.021], [0.112, 0.02, -0.027], [0.082, 0.034, 0.025]],
 "forces": [[464.5, 226.5, -87.3], [-400.1, -213.9, 124.0], [-135.7, 15.8, -241.6], [-103.1, 146.4, 127.7], [115.9, -127.8, -162.3], [-332.1, 389.5, 128.2], [208.2, -39.7, -9.2], [589.9, 455.3, 139.3], [-9.2, -92.3, 899.8], [98.9, -3.1, -819.8], [-38.6, -4.9, 1.4], [52.9, -6.5, 67.6], [65.4, -18.8, 34.6], [63.7, -115.6, -82.5], [-54.7, -7.4, 15.0], [-39.3, 17.9, 9.5], [190.2, -150.9, 18.0], [4.8, -57.3, 12.8], [-84.6, -32.0, 23.4], [-597.7, -372.0, -201.3], [-59.3, -9.3, 2.3]],
 "work": [[10.4], [1.3], [7.7], [0.6], [4.6], [18.2], [5.0], [7.9], [20.7], [18.6], [0.1], [1.8], [0.5], [4.5], [0.7], [1.3], [4.0], [1.4], [3.5], [34.5], [2.6]]}

Sum of the work: 150.0 kJ/mol. Energy above the relaxed shape: 143.2 kJ/mol

CC=C=COc1ccccc1

{"atoms": ["C", "C", "C", "C", "O", "C", "C", "C", "C", "C", "C", "H", "H", "H", "H", "H", "H", "H", "H", "H", "H"],
 "positions": [[-3.029, 0.495, -0.023], [-2.006, 1.254, -0.893], [-1.163, 0.612, -1.599], [-0.234, -0.128, -2.347], [0.933, -0.616, -1.913], [1.235, -0.441, -0.648], [2.321, 0.329, -0.171], [2.602, 0.356, 1.12], [1.897, -0.311, 2.07], [0.83, -1.187, 1.681], [0.498, -1.201, 0.353], [-2.972, -0.552, -0.209], [-4.006, 0.913, -0.323], [-2.937, 0.781, 0.996], [-1.955, 2.297, -0.844], [-0.437, -0.354, -3.344], [2.775, 0.859, -0.957], [3.383, 0.942, 1.472], [2.163, -0.309, 3.172], [0.283, -1.677, 2.444], [-0.238, -1.916, 0.027]],
 "displacements": [[0.023, -0.032, 0.037], [-0.028, 0.054, -0.028], [-0.056, 0.048, 0.009], [0.034, -0.012, 0.0], [-0.021, -0.006, 0.027], [0.004, 0.063, -0.059], [0.038, 0.021, 0.024], [-0.016, -0.024, -0.033], [-0.002, 0.037, -0.024], [-0.016, -0.027, -0.002], [-0.01, 0.043, 0.014], [0.037, 0.0, -0.027], [0.032, 0.038, 0.045], [0.0, 0.016, -0.002], [-0.032, 0.015, -0.039], [0.009, -0.012, 0.043], [-0.052, -0.005, -0.013], [-0.057, -0.067, 0.005], [0.001, -0.02, 0.032], [-0.008, 0.059, 0.034], [0.065, -0.042, 0.025]],
 "forces": [[-44.0, 208.9, -162.4], [-152.9, -120.3, 179.3], [464.3, -316.7, -344.8], [-395.6, 285.6, 271.9], [85.5, -14.6, -193.4], [9.8, -101.8, 527.4], [-282.7, -129.0, -414.7], [60.9, 34.4, 257.1], [-141.1, -213.3, 199.2], [166.4, 230.8, 13.0], [57.5, 0.6, -165.8], [-1.2, -61.5, 9.6], [8.0, -56.9, 7.5], [38.1, -11.5, 93.9], [-14.4, 142.8, 16.1], [-17.0, -38.4, -129.9], [111.9, 81.9, -40.9], [139.8, 103.4, 35.8], [-15.5, 30.8, -156.7], [-42.4, -66.0, 27.9], [-35.6, 11.2, -30.2]],
 "work": [[6.9], [3.6], [22.2], [8.4], [3.5], [18.7], [11.7], [5.1], [6.2], [4.5], [1.4], [0.2], [0.8], [0.2], [-1.0], [2.6], [2.8], [7.4], [2.8], [1.3], [1.8]]}

Sum of the work: 111.1 kJ/mol. Energy above the relaxed shape: 112.0 kJ/mol

COCC[C@@H](Cl)C(C)C

{"atoms": ["C", "O", "C", "C", "C", "Cl", "C", "C", "C", "H", "H", "H", "H", "H", "H", "H", "H", "H", "H", "H", "H", "H", "H", "H"],
 "positions": [[-0.617, -3.484, -1.443], [-0.05, -2.299, -0.96], [-0.442, -1.975, 0.335], [0.166, -0.696, 0.763], [-0.163, 0.469, -0.071], [-1.888, 0.877, 0.143], [0.685, 1.696, 0.127], [0.357, 2.801, -0.861], [0.652, 2.184, 1.592], [-0.42, -4.336, -0.799], [-1.737, -3.391, -1.502], [-0.259, -3.668, -2.458], [-1.569, -1.912, 0.345], [-0.207, -2.81, 1.002], [-0.036, -0.487, 1.828], [1.266, -0.879, 0.693], [-0.146, 0.166, -1.127], [1.709, 1.341, -0.084], [1.11, 3.634, -0.762], [-0.654, 3.246, -0.685], [0.376, 2.459, -1.871], [-0.373, 2.553, 1.789], [0.961, 1.484, 2.298], [1.327, 3.057, 1.664]],
 "displacements": [[0.025, -0.002, 0.017], [-0.007, 0.004, 0.014], [0.034, 0.03, -0.001], [-0.018, 0.022, -0.012], [0.023, -0.003, 0.023], [0.042, 0.008, -0.029], [-0.005, -0.005, -0.007], [-0.006, -0.014, -0.01], [0.0, -0.032, 0.024], [-0.021, 0.001, 0.023], [-0.008, -0.011, 0.007], [-0.008, -0.009, 0.0], [-0.002, -0.008, -0.014], [-0.009, 0.01, -0.014], [0.042, 0.03, 0.015], [-0.002, -0.033, -0.028], [-0.014, -0.017, 0.014], [0.004, -0.007, -0.006], [0.02, 0.012, 0.002], [-0.028, 0.02, -0.034], [-0.001, 0.006, 0.007], [-0.019, 0.004, -0.037], [0.006, 0.028, 0.012], [0.001, -0.008, -0.012]],
 "forces": [[-138.4, 17.4, -23.8], [79.8, 15.5, -77.3], [-244.4, -102.4, 15.2], [189.9, -53.4, 128.2], [-63.3, 32.0, -160.0], [-70.1, 12.7, 21.8], [74.7, -18.0, 63.3], [-6.0, 155.4, 99.6], [-67.0, 223.0, -184.3], [28.0, -15.6, 11.1], [75.1, -0.1, 5.6], [14.1, 7.7, 29.1], [76.5, 10.2, 10.8], [26.2, 13.2, 22.3], [-8.7, -21.6, -42.0], [-49.2, 38.0, 6.5], [27.5, 10.5, 25.0], [-19.1, 15.1, 0.9], [-71.2, -76.6, -10.4], [78.8, -39.9, -0.2], [7.9, -35.3, -74.3], [53.1, -29.0, 20.5], [34.7, -125.3, 104.5], [-28.7, -33.8, 7.7]],
 "work": [[1.9], [0.8], [5.7], [3.1], [2.6], [1.7], [0.4], [1.6], [5.8], [0.2], [0.3], [0.1], [0.2], [0.2], [0.8], [0.7], [0.1], [0.1], [1.2], [1.5], [0.4], [0.9], [1.0], [-0.1]]}

Sum of the work: 31.1 kJ/mol. Energy above the relaxed shape: 31.0 kJ/mol

CC(=O)O[C@@H](O)/C=C\c1ccc(N)cc1

{"atoms": ["C", "C", "O", "O", "C", "O", "C", "C", "C", "C", "C", "C", "N", "C", "C", "H", "H", "H", "H", "H", "H", "H", "H", "H", "H", "H", "H", "H"],
 "positions": [[-3.163, -1.583, -2.201], [-2.007, -0.621, -2.464], [-1.153, -0.68, -3.269], [-2.031, 0.331, -1.458], [-0.834, 1.289, -1.548], [-1.057, 2.08, -2.64], [-1.075, 2.145, -0.267], [-0.37, 2.04, 0.842], [0.536, 0.911, 1.233], [1.65, 1.215, 2.027], [2.464, 0.235, 2.409], [2.401, -1.056, 1.98], [3.265, -2.078, 2.45], [1.347, -1.417, 1.266], [0.368, -0.463, 0.848], [-3.096, -1.995, -1.2], [-3.026, -2.318, -2.969], [-4.116, -1.06, -2.357], [0.03, 0.782, -1.462], [-0.834, 1.496, -3.429], [-1.685, 2.959, -0.472], [-0.521, 2.85, 1.569], [1.759, 2.225, 2.369], [3.419, 0.429, 3.101], [4.116, -1.781, 2.581], [3.325, -2.953, 1.838], [1.088, -2.43, 0.916], [-0.567, -0.636, 0.232]],
 "displacements": [[-0.034, 0.005, 0.043], [-0.004, -0.008, -0.067], [0.021, -0.043, 0.009], [-0.011, 0.018, -0.031], [0.095, 0.01, -0.049], [-0.007, 0.023, -0.002], [-0.037, -0.023, 0.045], [0.003, 0.02, 0.001], [0.001, -0.023, 0.005], [0.012, -0.009, -0.01], [-0.073, -0.006, -0.008], [0.049, 0.026, -0.027], [0.046, 0.008, 0.015], [0.111, -0.027, 0.038], [0.025, -0.064, -0.001], [0.004, 0.038, 0.052], [0.026, 0.036, 0.038], [-0.041, -0.001, -0.017], [0.036, 0.082, 0.044], [0.003, 0.013, -0.047], [-0.005, -0.068, -0.017], [-0.028, 0.043, -0.009], [-0.04, -0.017, 0.003], [0.034, -0.065, 0.062], [-0.03, -0.013, -0.083], [0.078, -0.058, 0.0], [0.029, -0.015, -0.014], [-0.033, 0.034, -0.046]],
 "forces": [[48.8, 77.0, -104.7], [-205.1, 72.3, 389.6], [143.8, -21.8, -196.6], [153.7, -32.4, -108.9], [-557.4, 202.8, 235.8], [116.0, -105.6, -169.3], [145.9, -154.4, -248.0], [37.7, -61.3, 131.0], [-28.7, -46.9, -69.7], [-191.9, 107.0, -51.2], [524.5, 23.5, 293.7], [125.0, -209.6, 111.3], [-466.5, -287.9, -197.0], [-476.2, -51.8, -332.3], [-27.9, 178.0, 11.2], [-2.2, 5.1, -4.2], [-33.8, -74.4, -13.5], [31.6, -18.1, 21.5], [277.5, -192.2, -38.8], [-39.4, 114.2, 128.3], [-108.9, 135.6, -8.8], [21.3, -52.1, -5.8], [24.9, 27.6, 16.0], [-217.7, 0.4, -138.8], [543.4, 193.3, 106.0], [-49.2, 192.6, 109.3], [74.4, 29.1, 46.5], [136.8, -49.6, 87.1]],
 "work": [[2.9], [12.9], [-1.1], [-0.6], [31.2], [1.5], [6.5], [0.5], [-0.4], [1.4], [20.4], [1.2], [13.4], [32.0], [6.1], [0.0], [2.0], [0.8], [3.7], [2.3], [4.3], [1.4], [0.7], [8.0], [13.8], [7.5], [-0.5], [5.1]]}

Sum of the work: 177.1 kJ/mol. Energy above the relaxed shape: 178.0 kJ/mol